# Tautomers (computed, isolated molecules, 298.15 K, from a machine-learned potential, ±0.014 eV)

tautomer A: tautomer B, ΔH (A to B) (eV), ΔG (A to B) (eV), B at equilibrium (%)
OC1=CCCN1Cl: O=C1CCCN1Cl, -0.935, -0.940, >99